**Tautomeric equilibria (calculated, gas phase, 298.15 K, ±0.6 kcal/mol)**

tautomer A,tautomer B,ΔH (A to B) (kcal/mol),ΔG (A to B) (kcal/mol),B at equilibrium (%)
CC(C)=C1C=NNC=N1,CC(C)c1cnncn1,-6.9,-6.4,>99
CC(C)=C1C=NN=CN1,CC(C)c1cnncn1,-13.7,-12.6,>99
CC(C)c1nn[nH]c1F,CC(C)c1n[nH]nc1F,-7.6,-7.4,>99
CC(C)c1[nH]nnc1F,CC(C)c1n[nH]nc1F,-4.4,-4.3,>99
CC(C)=C1N=C(C=COC(F)(F)F)NNC1=S,CC(C)c1nc(C=COC(F)(F)F)nnc1S,-16.1,-15.9,>99
CC(C)=C1NC(C=COC(F)(F)F)=NN=C1S,CC(C)c1nc(C=COC(F)(F)F)nnc1S,-15.8,-15.3,>99
CC(C)c1nc(C=COC(F)(F)F)n[nH]c1=S,CC(C)c1nc(C=COC(F)(F)F)nnc1S,4.6,4.2,<1
CC(C)=C1N=C(C=COC(F)(F)F)NN=C1S,CC(C)c1nc(C=COC(F)(F)F)nnc1S,-10.4,-10.2,>99